**Computed reaction energies (gas phase, 298.15 K, ±0.8 kcal/mol)**

reaction                                                                                                     type                                             ΔH (kcal/mol)
CC(=O)Nc1ncccc1CN + C (methane) → CC (ethane) + NCc1cccnc1NC=O                                               exchange of groups with methane                  6.8
CC(=O)Nc1ncccc1CN + ClCl (chlorine) → NCc1cccnc1NC(=O)CCl + Cl (hydrogen chloride)                           chlorination of a saturated carbon               -25.2
CC(=O)Nc1ncccc1CN + ClCl (chlorine) → CC(=O)Nc1nccc(Cl)c1CN + Cl (hydrogen chloride)                         chlorination of the aromatic ring                -28.6
CC(=O)Nc1ncccc1CN + O[N+](=O)[O-] (nitric acid) → CC(=O)Nc1nc([N+](=O)[O-])ccc1CN + O (water)                nitration of the aromatic ring with nitric acid  -29.6
CC(=O)Nc1ncccc1CN + ClCl (chlorine) → CC(=O)Nc1ncccc1C(N)Cl + Cl (hydrogen chloride)                         chlorination of a saturated carbon               -31.3
CC(=O)Nc1ncccc1CN + O (water) → CC(=O)O (acetic acid) + NCc1cccnc1N                                          hydrolysis of the C(=O)-N bond                   -2.2
CC(=O)Nc1ncccc1CN + O[N+](=O)[O-] (nitric acid) → CC(=O)Nc1nccc([N+](=O)[O-])c1CN + O (water)                nitration of the aromatic ring with nitric acid  -24.3
CC(=O)Nc1ncccc1CN + ClCl (chlorine) → CC(=O)Nc1nc(Cl)ccc1CN + Cl (hydrogen chloride)                         chlorination of the aromatic ring                -30.9
CC(=O)Nc1ncccc1CO + C (methane) → CC (ethane) + O=CNc1ncccc1CO                                               exchange of groups with methane                  9.3
CC(=O)Nc1ncccc1CO + ClCl (chlorine) → CC(=O)Nc1ncc(Cl)cc1CO + Cl (hydrogen chloride)                         chlorination of the aromatic ring                -28.1
CC(=O)Nc1ncccc1CO + O (water) → CC(=O)O (acetic acid) + Nc1ncccc1CO                                          hydrolysis of the C(=O)-N bond                   0.4
CC(=O)Nc1ncccc1CO + O[N+](=O)[O-] (nitric acid) → CC(=O)Nc1nc([N+](=O)[O-])ccc1CO + O (water)                nitration of the aromatic ring with nitric acid  -28.5
CC(=O)Nc1ncccc1CO → CC(=O)Nc1ncccc1C=O + [H][H] (hydrogen)                                                   loss of hydrogen from the alcohol                16.2
CC(=O)Nc1ncccc1CO + ClCl (chlorine) → CC(=O)Nc1nccc(Cl)c1CO + Cl (hydrogen chloride)                         chlorination of the aromatic ring                -28.2
CC(=O)Nc1ncccc1CO + ClCl (chlorine) → CC(=O)Nc1ncccc1C(O)Cl + Cl (hydrogen chloride)                         chlorination of a saturated carbon               -30.4
CC(=O)Nc1ncccc1CO + ClCl (chlorine) → O=C(CCl)Nc1ncccc1CO + Cl (hydrogen chloride)                           chlorination of a saturated carbon               -25.9
CC(=O)Nc1ncccc1Cc1ccccc1 + O[N+](=O)[O-] (nitric acid) → CC(=O)Nc1nccc([N+](=O)[O-])c1Cc1ccccc1 + O (water)  nitration of the aromatic ring with nitric acid  -24.6
CC(=O)Nc1ncccc1Cc1ccccc1 + O[N+](=O)[O-] (nitric acid) → CC(=O)Nc1ncccc1Cc1cccc([N+](=O)[O-])c1 + O (water)  nitration of the aromatic ring with nitric acid  -31.2
CC(=O)Nc1ncccc1Cc1ccccc1 + C (methane) → CC (ethane) + O=CNc1ncccc1Cc1ccccc1                                 exchange of groups with methane                  7.9
CC(=O)Nc1ncccc1Cc1ccccc1 + ClCl (chlorine) → CC(=O)Nc1ncc(Cl)cc1Cc1ccccc1 + Cl (hydrogen chloride)           chlorination of the aromatic ring                -28.3
CC(=O)Nc1ncccc1Cc1ccccc1 + ClCl (chlorine) → O=C(CCl)Nc1ncccc1Cc1ccccc1 + Cl (hydrogen chloride)             chlorination of a saturated carbon               -25.1
CC(=O)Nc1ncccc1Cc1ccccc1 + O (water) → CC(=O)O (acetic acid) + Nc1ncccc1Cc1ccccc1                            hydrolysis of the C(=O)-N bond                   -1.6
CC(=O)Nc1ncccc1Cc1ccccc1 + C (methane) → CC(=O)Nc1ncccc1C + Cc1ccccc1 (toluene)                              exchange of groups with methane                  3.8
CC(=O)Nc1ncccc1Cl + O (water) → CC(=O)O (acetic acid) + Nc1ncccc1Cl                                          hydrolysis of the C(=O)-N bond                   -3.1
CC(=O)Nc1ncccc1Cl + O[N+](=O)[O-] (nitric acid) → CC(=O)Nc1nccc([N+](=O)[O-])c1Cl + O (water)                nitration of the aromatic ring with nitric acid  -21.0
CC(=O)Nc1ncccc1Cl + O[N+](=O)[O-] (nitric acid) → CC(=O)Nc1ncc([N+](=O)[O-])cc1Cl + O (water)                nitration of the aromatic ring with nitric acid  -27.6
CC(=O)Nc1ncccc1Cl + ClCl (chlorine) → O=C(CCl)Nc1ncccc1Cl + Cl (hydrogen chloride)                           chlorination of a saturated carbon               -24.0
CC(=O)Nc1ncccc1Cl + ClCl (chlorine) → CC(=O)Nc1nccc(Cl)c1Cl + Cl (hydrogen chloride)                         chlorination of the aromatic ring                -27.1
CC(=O)Nc1ncccc1Cl + C (methane) → CC (ethane) + O=CNc1ncccc1Cl                                               exchange of groups with methane                  6.9
CC(=O)Nc1ncccc1Cl + ClCl (chlorine) → CC(=O)Nc1nc(Cl)ccc1Cl + Cl (hydrogen chloride)                         chlorination of the aromatic ring                -30.2
CC(=O)Nc1ncccc1O + ClCl (chlorine) → CC(=O)Nc1nccc(Cl)c1O + Cl (hydrogen chloride)                           chlorination of the aromatic ring                -27.8
CC(=O)Nc1ncccc1O + O[N+](=O)[O-] (nitric acid) → CC(=O)Nc1ncc([N+](=O)[O-])cc1O + O (water)                  nitration of the aromatic ring with nitric acid  -28.4
CC(=O)Nc1ncccc1O + ClCl (chlorine) → CC(=O)Nc1nc(Cl)ccc1O + Cl (hydrogen chloride)                           chlorination of the aromatic ring                -29.9
CC(=O)Nc1ncccc1O + C (methane) → CC (ethane) + O=CNc1ncccc1O                                                 exchange of groups with methane                  9.2
CC(=O)Nc1ncccc1O + ClCl (chlorine) → O=C(CCl)Nc1ncccc1O + Cl (hydrogen chloride)                             chlorination of a saturated carbon               -26.0
CC(=O)Nc1ncccc1O + O[N+](=O)[O-] (nitric acid) → CC(=O)Nc1nc([N+](=O)[O-])ccc1O + O (water)                  nitration of the aromatic ring with nitric acid  -29.8
CC(=O)Nc1ncccc1O + O (water) → CC(=O)O (acetic acid) + Nc1ncccc1O                                            hydrolysis of the C(=O)-N bond                   4.5
CC(=O)Oc1cccnc1C + O[N+](=O)[O-] (nitric acid) → CC(=O)Oc1c([N+](=O)[O-])ccnc1C + O (water)                  nitration of the aromatic ring with nitric acid  -24.8
CC(=O)Oc1cccnc1C + O (water) → CC(=O)O (acetic acid) + Cc1ncccc1O                                            hydrolysis of the C(=O)-O bond                   -1.8
CC(=O)Oc1cccnc1C + ClCl (chlorine) → CC(=O)Oc1cccnc1CCl + Cl (hydrogen chloride)                             chlorination of a saturated carbon               -26.6
CC(=O)Oc1cccnc1C + ClCl (chlorine) → Cc1ncccc1OC(=O)CCl + Cl (hydrogen chloride)                             chlorination of a saturated carbon               -22.4
CC(=O)Oc1cccnc1C + ClCl (chlorine) → CC(=O)Oc1c(Cl)ccnc1C + Cl (hydrogen chloride)                           chlorination of the aromatic ring                -28.3
CC(=O)Oc1cccnc1C + C (methane) → CC (ethane) + Cc1ncccc1OC=O                                                 exchange of groups with methane                  10.4
CC(=O)Oc1cccnc1C + ClCl (chlorine) → CC(=O)Oc1ccc(Cl)nc1C + Cl (hydrogen chloride)                           chlorination of the aromatic ring                -30.4
CC(=O)Oc1cccnc1C + O[N+](=O)[O-] (nitric acid) → CC(=O)Oc1ccc([N+](=O)[O-])nc1C + O (water)                  nitration of the aromatic ring with nitric acid  -28.8